Conformers (computed, isolated molecules, atoms numbered as in the SMILES, hydrogens last, from a machine-learned potential, ±0.1 kcal/mol)

C=C[C@H](C#CC)OC/C=C/CC(=O)O:

| conformer | shape | relative energy (kcal/mol) |
| --- | --- | --- |
| 1 | C1-C2-C3-C4 -1°; C2-C3-O7-C8 71°; C3-O7-C8-C9 115°; O7-C8-C9-C10 -129°; C9-C10-C11-C12 -131° | 0.00 |
| 2 | C1-C2-C3-C4 -4°; C2-C3-O7-C8 71°; C3-O7-C8-C9 -167°; O7-C8-C9-C10 6°; C9-C10-C11-C12 -124° | 0.46 |
| 3 | C1-C2-C3-C4 -2°; C2-C3-O7-C8 69°; C3-O7-C8-C9 -174°; O7-C8-C9-C10 -124°; C9-C10-C11-C12 -130° | 0.47 |
| 4 | C1-C2-C3-C4 -117°; C2-C3-O7-C8 -175°; C3-O7-C8-C9 174°; O7-C8-C9-C10 125°; C9-C10-C11-C12 -128° | 0.50 |
| 5 | C1-C2-C3-C4 -3°; C2-C3-O7-C8 69°; C3-O7-C8-C9 -172°; O7-C8-C9-C10 -123°; C9-C10-C11-C12 116° | 0.64 |

C=C[C@H](C#CC)OC/C=C\CC(=O)O:

| conformer | shape | relative energy (kcal/mol) |
| --- | --- | --- |
| 1 | C1-C2-C3-C4 -1°; C2-C3-O7-C8 -165°; C3-O7-C8-C9 -171°; O7-C8-C9-C10 69°; C9-C10-C11-C12 -105°; hydrogen bond O14-H···O7 1.83 Å | 0.00 |
| 2 | C1-C2-C3-C4 -2°; C2-C3-O7-C8 -165°; C3-O7-C8-C9 -172°; O7-C8-C9-C10 69°; C9-C10-C11-C12 -104°; hydrogen bond O14-H···O7 1.83 Å | 0.00 |
| 3 | C1-C2-C3-C4 -119°; C2-C3-O7-C8 -172°; C3-O7-C8-C9 -172°; O7-C8-C9-C10 68°; C9-C10-C11-C12 -104°; hydrogen bond O14-H···O7 1.80 Å | 0.24 |
| 4 | C1-C2-C3-C4 125°; C2-C3-O7-C8 -176°; C3-O7-C8-C9 67°; O7-C8-C9-C10 -114°; C9-C10-C11-C12 -129° | 1.98 |
| 5 | C1-C2-C3-C4 129°; C2-C3-O7-C8 -167°; C3-O7-C8-C9 -172°; O7-C8-C9-C10 -14°; C9-C10-C11-C12 94°; hydrogen bond O14-H···O7 1.85 Å | 2.78 |